Deprotonation enthalpies (computed, gas phase, 298.15 K, ±0.5 kcal/mol)

CCS(=O)(=O)NCCO

ion formed,atom,deprotonation enthalpy (kcal/mol)
CCS(=O)(=O)[N-]CCO,N,339.9
C[CH-]S(=O)(=O)NCCO,C,363.5

CNS(=O)(=O)CC(C)(C)C

ion formed,atom,deprotonation enthalpy (kcal/mol)
C[N-]S(=O)(=O)CC(C)(C)C,N,346.7
CNS(=O)(=O)[CH-]C(C)(C)C,C,367.3

C#CC(C)CC#N

ion formed,atom,deprotonation enthalpy (kcal/mol)
[C-]#CC(C)CC#N,C,369.6
C#CC(C)[CH-]C#N,C,369.9

CSc1nc(CN)co1

ion formed,atom,deprotonation enthalpy (kcal/mol)
CSc1nc(C[NH-])co1,N,389.7